**Acidities (calculated, isolated molecules, 298.15 K, ±2 kJ/mol)**

CCC=CCOC(C)=O:

ion formed: atom | deprotonation enthalpy (kJ/mol)
- [CH2-]C(=O)OCC=CCC: C | 1554

CC(=O)ON=Cc1ccncc1:

- [CH2-]C(=O)ON=Cc1ccncc1: C | 1503

COC(=O)c1nccc(O)n1:

- COC(=O)c1nccc([O-])n1: O | 1394